# Geometry (calculated, isolated molecules, Å, at the energy minimum)

## O=C(O)[C@H]1CS[C@H](S(=O)(=O)N[C@H]2CCCSC2)[C@H](O)C1, C11H19NO5S3

39
C11H19NO5S3
H 2.106 0.444 3.253
C 0.192 -2.184 -3.072
H 1.211 -2.307 -2.697
C 0.328 0.322 -2.790
C 0.309 2.204 4.454
C 1.343 0.848 2.583
H 1.788 0.919 1.590
H 0.282 -0.693 4.621
H -0.013 -2.991 -3.773
S -1.194 1.197 4.509
H -1.465 0.968 1.890
H -0.973 -0.739 -4.137
H 1.814 2.880 3.086
C 0.995 -0.770 -4.923
H -2.598 0.432 -1.513
H 0.266 1.272 -3.318
O -1.940 0.542 -2.210
H -0.411 1.184 -0.975
O 2.004 -0.118 -4.984
O -2.846 -0.262 0.298
O 0.597 -1.586 -5.922
C -0.460 -0.339 3.903
H 0.462 -1.013 -0.414
H 1.265 -1.513 -6.615
N -0.804 0.281 1.539
C 0.044 -0.822 -3.753
H 0.009 3.201 4.775
S -1.587 -0.848 0.660
O -1.538 -2.122 1.302
C -0.668 0.354 -1.643
H 1.016 1.814 5.188
S -0.975 -2.438 -1.716
H -1.262 -1.072 3.841
C 0.933 2.236 3.067
H 0.227 2.683 2.363
C 0.187 -0.149 2.533
H 1.344 0.235 -2.401
C -0.558 -0.933 -0.804
H 0.568 -1.117 2.205

Rotational constants (GHz): 0.588, 0.128, 0.117

## O=C(O)[C@H]1CS[C@H](S(=O)(=O)N[C@@H]2CCCSC2)[C@@H](O)C1, C11H19NO5S3

39
C11H19NO5S3
S -0.277 -1.650 1.209
H 1.458 -2.613 -3.227
C 0.678 -2.213 -1.300
S -4.116 1.554 1.799
H 0.303 -0.039 2.596
C -1.503 0.686 1.743
H 1.966 0.868 -1.953
C -0.978 2.025 2.242
O -1.559 -2.159 0.817
C 1.370 -1.747 -2.574
H 0.709 -1.031 -3.070
H 3.602 0.616 -1.355
C 2.633 0.140 -1.492
H 1.282 -2.982 -0.806
H -1.588 0.719 0.653
H -0.874 1.969 3.331
C -2.875 0.355 2.316
H 3.398 -1.832 -1.864
H -1.122 -2.882 -0.968
O 3.635 -1.863 -4.408
O 0.666 -2.473 1.888
H -0.190 -0.319 -0.732
H -2.816 0.317 3.406
H -3.270 2.978 3.529
H -1.452 4.117 2.263
C 2.742 -1.108 -2.353
C -3.294 3.029 2.439
C -1.889 3.193 1.878
C 0.494 -1.056 -0.304
C 3.361 -0.761 -3.685
H -1.948 3.288 0.793
H 4.013 -1.558 -5.243
S 2.061 -0.279 0.166
H 0.019 2.189 1.827
H -3.926 3.870 2.157
O -0.560 -2.725 -1.737
O 3.589 0.353 -4.079
N -0.541 -0.356 2.140
H -3.203 -0.617 1.955

Rotational constants (GHz): 0.479, 0.131, 0.120

## O=C(O)[C@H]1CS[C@]2(Oc3cccnc3)SCC[C@@H]12, C12H13NO3S2

31
C12H13NO3S2
O -0.194 0.087 0.424
O 2.799 1.250 0.489
H -3.838 -2.355 1.748
H -1.356 3.315 -1.048
C -1.012 -0.594 1.279
H -2.945 -2.304 4.063
C -0.891 2.538 -1.649
H -0.929 2.830 -2.697
O 2.701 -0.958 0.836
H 1.249 2.900 -1.709
H 2.047 -2.225 -1.041
C 0.750 0.784 -1.599
H 0.355 -0.151 2.866
C -2.200 -1.223 0.941
S -0.242 -1.654 -1.615
C -2.908 -1.850 1.962
C -2.410 -1.823 3.255
C 1.593 -1.497 -1.706
H -2.579 -1.236 -0.069
C 0.547 2.236 -1.207
H 0.656 2.364 -0.135
C 1.988 -0.067 -1.302
C -0.418 0.029 -0.976
H 2.818 0.278 -1.923
C -0.583 -0.627 2.607
N -1.260 -1.222 3.582
H 3.155 1.191 1.385
H 0.598 0.711 -2.679
S -1.874 0.987 -1.474
H 1.884 -1.701 -2.733
C 2.500 -0.014 0.123

Rotational constants (GHz): 0.494, 0.330, 0.273

## O=C(O)[C@H]1CS[C@@]2(Oc3cccnc3)SCC[C@H]12, C12H13NO3S2

31
C12H13NO3S2
C -0.411 -1.960 -3.711
H -2.893 2.173 -0.071
C -0.692 -0.396 0.265
H -0.527 2.299 0.340
C 0.448 -1.277 -4.556
O 2.648 0.832 3.426
H 1.557 1.079 -2.604
C -2.510 1.470 0.663
C 1.191 -1.245 1.882
H 2.789 1.197 4.308
H 1.625 0.731 1.102
H 0.587 -1.595 -5.580
H -0.953 -2.823 -4.070
O 0.535 1.322 3.992
S -0.073 -2.018 0.789
H -1.081 0.037 2.291
H -1.131 2.486 1.998
C -0.573 -1.529 -2.398
H -1.241 -2.055 -1.734
H 2.187 -1.517 1.545
H -3.200 1.419 1.502
C 1.321 0.879 3.196
C -1.092 1.821 1.138
H 1.037 -1.642 2.885
S -2.455 -0.210 -0.103
C 0.993 0.209 -2.918
O 0.124 0.159 -0.758
C 0.975 0.290 1.856
C 0.148 -0.414 -1.997
N 1.147 -0.203 -4.170
C -0.482 0.481 1.492

Rotational constants (GHz): 0.619, 0.239, 0.215

## O=C(O)[C@H]1CS[C@@]2(Oc3cccnc3)SCC[C@@H]12, C12H13NO3S2

31
C12H13NO3S2
C -0.289 -0.756 1.928
H 3.329 1.122 -0.819
C -0.462 0.171 -0.314
H -2.329 2.679 0.411
C -2.616 1.677 0.097
O -0.362 -1.903 3.990
C 2.843 0.142 -4.024
H -3.659 1.685 -0.210
S -0.674 -1.644 -0.559
C 2.850 0.754 -1.715
C 3.529 0.623 -2.912
O 0.886 0.560 -0.468
H -0.144 -0.357 -2.857
S -1.604 1.180 -1.335
H -2.855 -0.273 0.969
O -1.068 0.222 3.995
H -0.153 -2.878 1.444
C -0.775 -2.018 1.218
C 1.506 0.401 -1.674
H -0.580 -1.793 4.924
H 3.345 0.026 -4.975
C 0.899 -0.070 -2.836
C -0.824 0.438 1.149
N 1.557 -0.198 -3.992
H 4.574 0.887 -2.988
H -2.644 1.018 2.166
H -0.316 1.356 1.449
C -0.632 -0.724 3.394
C -2.329 0.658 1.190
H 0.803 -0.736 1.868
H -1.806 -2.251 1.483

Rotational constants (GHz): 0.661, 0.231, 0.204

## O=C(O)[C@H]1CSC[C@H]1[N+](=O)[O-], C5H7NO4S

18
C5H7NO4S
C 0.118 0.617 0.686
N -1.206 0.164 1.263
H -0.699 2.620 0.710
O 0.403 -2.639 -0.902
O -1.688 -0.880 0.855
H 1.194 -2.911 1.227
C -0.043 2.006 0.100
H 1.590 0.042 -0.678
H 0.933 2.481 0.031
C -0.315 0.009 -1.667
C 0.567 -0.279 -0.457
H 0.213 -0.179 -2.596
O -1.690 0.876 2.124
H 0.797 0.602 1.535
H -1.214 -0.600 -1.638
S -0.763 1.775 -1.557
O 1.145 -1.954 1.104
C 0.659 -1.751 -0.138

Rotational constants (GHz): 1.348, 0.917, 0.674